**Geometry of O=S(=O)([C@H]1C[C@H]2COCN[C@H]2CO1)[C@H]1CC[C@@H]1O, C11H19NO5S (computed, gas phase, Å, at the energy minimum)**

37
C11H19NO5S
O 0.817 -0.932 1.293
S -0.155 -1.312 0.302
O -1.359 -1.983 0.714
C -0.656 0.107 -0.723
C -1.739 0.977 -0.088
C -1.227 2.115 0.796
C -0.941 1.702 2.236
O -0.470 2.820 2.974
C 0.755 3.266 2.422
N 0.650 3.739 1.064
C 0.007 2.775 0.168
C 1.031 1.739 -0.263
O 0.467 0.799 -1.187
C 0.662 -2.317 -0.900
C 1.107 -3.720 -0.437
C 0.712 -4.239 -1.841
C -0.201 -3.008 -1.976
O -0.402 -2.383 -3.212
H -1.075 -0.401 -1.596
H -2.288 1.415 -0.923
H -2.437 0.336 0.452
H -2.014 2.872 0.850
H -0.209 0.891 2.288
H -1.857 1.366 2.720
H 1.479 2.446 2.458
H 1.102 4.079 3.053
H 0.119 4.600 1.061
H -0.301 3.314 -0.731
H 1.450 1.206 0.591
H 1.837 2.226 -0.805
H 1.477 -1.731 -1.327
H 2.140 -3.823 -0.122
H 0.443 -4.101 0.335
H 0.255 -5.221 -1.924
H 1.554 -4.166 -2.531
H -1.188 -3.217 -1.566
H 0.453 -2.237 -3.624

Rotational constants (GHz): 0.927, 0.230, 0.217